Reaction thermochemistry, computed (isolated molecules, 298.15 K, ±0.6 kcal/mol):

{"reaction": "CC(C)(C)CP(C)(C)=O + methane, C ⇌ neopentane, CC(C)(C)C + trimethylphosphine oxide, CP(C)(C)=O", "type": "exchange of groups with methane", "heat_of_reaction_kcal_per_mol": 0.0}
{"reaction": "CC(C)(C)CP(C)(C)=O + chlorine, ClCl ⇌ CC(C)(C)CP(C)(=O)CCl + hydrogen chloride, Cl", "type": "chlorination of a saturated carbon", "heat_of_reaction_kcal_per_mol": -25.5}
{"reaction": "CC(C)(C)CP(C)(C)=O + chlorine, ClCl ⇌ CC(C)(CCl)CP(C)(C)=O + hydrogen chloride, Cl", "type": "chlorination of a saturated carbon", "heat_of_reaction_kcal_per_mol": -30.0}
{"reaction": "CC(C)(C)CP(C)(C)=O + methane, C ⇌ ethane, CC + CC(C)CP(C)(C)=O", "type": "exchange of groups with methane", "heat_of_reaction_kcal_per_mol": 4.4}
{"reaction": "CC(C)CP(C)(C)=O + chlorine, ClCl ⇌ CC(CCl)CP(C)(C)=O + hydrogen chloride, Cl", "type": "chlorination of a saturated carbon", "heat_of_reaction_kcal_per_mol": -29.9}
{"reaction": "CC(C)CP(C)(C)=O + chlorine, ClCl ⇌ CC(C)CP(C)(=O)CCl + hydrogen chloride, Cl", "type": "chlorination of a saturated carbon", "heat_of_reaction_kcal_per_mol": -24.7}
{"reaction": "CC(C)CP(C)(C)=O + methane, C ⇌ propane, CCC + CCP(C)(C)=O", "type": "exchange of groups with methane", "heat_of_reaction_kcal_per_mol": 4.2}